## Enthalpies of isomers (calculated, gas phase, 298.15 K)

### C7H13ClO2Si (±0.5 kcal/mol)

isomer	ΔH relative to the lowest isomer listed (kcal/mol)
C[Si](C)(C)[C@H]1C(=O)OC[C@@H]1Cl	0.0
C[Si](C)(C)CC(=O)/C=C(\O)Cl	7.4
C[Si](C)(C)CC(=O)C(=O)CCl	14.3
C[Si](C)(C)[C@H](O)/C=C/C(=O)Cl	21.5
C[Si](C)(C)C(=O)CC(=O)CCl	21.8

### C9H16O3 (±0.2 kcal/mol)

isomer	ΔH relative to the lowest isomer listed (kcal/mol)
CC(=O)CC[C@H](O)[C@@H](O)C1CC1	0.0
CC(=O)CC[C@H](O)[C@H](O)C1CC1	0.2